## Bonds broken and formed, calculated (gas phase, 298.15 K, bond dissociation enthalpies in kJ/mol, ±1.9 kJ/mol)

C=CCCCSC + O -> CSCCO + C=CC; broken C-C in C=CCCCSC 308.5, O-H in O 496.4; formed C-O in CSCCO 397.3, C-H in C=CC 365.6; ΔH 804.9 - 762.9 = 42.0 kJ/mol